Calculated bond lengths and angles (isolated molecules, atoms numbered as in the SMILES, hydrogens last)

O=C(CCO)CCC(=O)c1cccs1

bond     length (Å)
O1=C2    1.213
C2-C3    1.507
C3-C4    1.534
C4-O5    1.411
C2-C6    1.515
C6-C7    1.514
C7-C8    1.513
C8=O9    1.221
C8-C10   1.464
C10:C11  1.376
C11:C12  1.414
C12:C13  1.371
C13:S14  1.704
S14:C10  1.719

angle        value (degrees)
O1-C2-C3     121.6
O1-C2-C6     121.2
C3-C2-C6     117.2
C2-C3-C4     109.9
C3-C4-O5     112.9
C2-C6-C7     111.8
C6-C7-C8     111.6
C7-C8-O9     122.0
C7-C8-C10    117.7
O9-C8-C10    120.3
C8-C10-C11   129.1
C8-C10-S14   119.4
C11-C10-S14  111.5
C10-C11-C12  112.5

O=C(CCl)CCC(=O)C(=O)O

bond    length (Å)
O1=C2   1.209
C2-C3   1.516
C3-Cl4  1.779
C2-C5   1.509
C5-C6   1.513
C6-C7   1.496
C7=O8   1.212
C7-C9   1.536
C9=O10  1.198
C9-O11  1.330

angle       value (degrees)
O1-C2-C3    118.7
O1-C2-C5    122.4
C3-C2-C5    118.9
C2-C3-Cl4   113.6
C2-C5-C6    111.3
C5-C6-C7    111.9
C6-C7-O8    124.8
C6-C7-C9    117.0
O8-C7-C9    118.2
C7-C9-O10   122.7
C7-C9-O11   113.0
O10-C9-O11  124.3

O=C(CCl)CCC(=O)C1CCC1

bond     length (Å)
O1=C2    1.210
C2-C3    1.513
C3-Cl4   1.783
C2-C5    1.512
C5-C6    1.516
C6-C7    1.515
C7=O8    1.214
C7-C9    1.499
C9-C10   1.538
C10-C11  1.545
C11-C12  1.544
C12-C9   1.559

angle        value (degrees)
O1-C2-C3     119.6
O1-C2-C5     122.1
C3-C2-C5     118.3
C2-C3-Cl4    111.6
C2-C5-C6     110.3
C5-C6-C7     111.1
C6-C7-O8     121.0
C6-C7-C9     116.3
O8-C7-C9     122.6
C7-C9-C10    118.8
C7-C9-C12    114.7
C10-C9-C12   88.6
C9-C10-C11   88.7
C10-C11-C12  88.9

O=C(CCl)CCC(=O)[N+](=O)[O-]

bond    length (Å)
O1=C2   1.209
C2-C3   1.515
C3-Cl4  1.778
C2-C5   1.511
C5-C6   1.516
C6-C7   1.495
C7=O8   1.182
C7-N9   1.556
N9=O10  1.211
N9-O11  1.223

angle       value (degrees)
O1-C2-C3    119.0
O1-C2-C5    122.1
C3-C2-C5    118.8
C2-C3-Cl4   113.3
C2-C5-C6    111.1
C5-C6-C7    110.3
C6-C7-O8    129.0
C6-C7-N9    113.7
O8-C7-N9    117.3
C7-N9-O10   116.9
C7-N9-O11   116.0
O10-N9-O11  127.1

O=C(CF)CCC(=O)CCO

bond     length (Å)
O1=C2    1.210
C2-C3    1.514
C3-F4    1.381
C2-C5    1.505
C5-C6    1.514
C6-C7    1.514
C7=O8    1.215
C7-C9    1.506
C9-C10   1.517
C10-O11  1.414

angle       value (degrees)
O1-C2-C3    118.7
O1-C2-C5    123.2
C3-C2-C5    118.1
C2-C3-F4    111.6
C2-C5-C6    110.9
C5-C6-C7    111.8
C6-C7-O8    121.1
C6-C7-C9    116.9
O8-C7-C9    122.0
C7-C9-C10   112.8
C9-C10-O11  112.1